Calculated geometry (isolated molecules, Å, at the energy minimum)

37
C15H22
C 0.214 0.424 -1.270
C -0.160 3.831 2.603
H 0.959 5.004 1.197
H 2.113 -0.236 1.527
H 2.534 0.729 0.122
C 1.069 1.613 1.400
C -0.836 -3.018 -0.549
H -0.821 -2.708 0.499
H -0.046 0.450 2.817
C 1.404 -1.723 -0.496
H -0.632 4.685 3.067
C 0.720 -0.417 -0.101
H -2.999 -0.558 -1.811
H 0.429 -2.573 -2.241
H 2.267 -1.492 -1.128
H -1.044 -4.089 -0.537
H -2.931 -2.696 -0.810
H 1.112 -3.726 -1.137
C 0.547 -2.793 -1.180
H -1.315 0.654 -2.725
H -0.132 -0.656 0.542
H 1.809 -2.162 0.421
C -2.005 -2.351 -1.276
H -0.148 1.369 -0.858
H -0.511 -0.880 -2.850
H 1.066 0.677 -1.912
C 0.734 4.009 1.554
H -1.129 2.396 3.873
C -0.909 -0.165 -2.129
H -2.095 -0.405 -0.331
H 2.037 3.052 0.142
C 0.171 1.448 2.457
H -2.022 -2.731 -2.303
C -2.050 -0.823 -1.340
C 1.697 0.411 0.750
C 1.342 2.907 0.960
C -0.440 2.544 3.054
SMILES: c1ccc(CC2CCCCCCC2)cc1

30
C12H17N
H -0.586 -0.269 -2.882
C -0.653 1.776 1.788
H -1.205 0.823 4.993
C -1.799 -0.282 3.250
H -0.186 2.662 3.683
H -1.941 -0.063 -0.755
H -2.267 -1.158 1.347
N 1.453 0.012 -3.095
C -1.213 0.790 3.913
C -1.808 -0.322 1.859
H 0.913 0.978 -0.549
C 0.190 0.387 -2.471
H 1.168 -2.036 -3.108
C 1.880 -1.322 -2.683
H -0.059 1.405 -2.775
H -0.208 2.585 1.220
H -2.249 -1.086 3.814
H -0.169 -1.844 -0.882
H -1.478 1.631 -0.795
C -1.199 0.653 -0.393
C 1.936 -1.507 -1.170
H 2.721 -0.864 -0.760
C 0.175 0.270 -0.947
C -0.640 1.821 3.176
H 2.206 -2.537 -0.928
H 2.849 -1.528 -3.138
C 0.597 -1.138 -0.539
C -1.235 0.704 1.109
H 2.164 0.683 -2.829
H 0.642 -1.223 0.548
SMILES: c1ccc(C[C@H]2CCCNC2)cc1

34
C14H16N4
H -2.059 0.640 -2.312
C 0.137 0.507 2.115
H -1.394 2.863 -0.319
H 4.601 -2.481 0.983
C -3.283 0.872 -0.570
H 1.077 1.044 2.148
C 3.752 -1.994 0.524
C 2.839 -0.207 -0.808
N -2.786 -0.316 0.124
H -0.444 -0.699 -1.421
H -0.530 2.569 -1.816
N -1.252 -0.917 3.233
H 4.923 -0.420 -0.350
C -0.640 0.526 0.973
H 0.392 -2.309 0.210
C 2.476 -2.523 0.675
H -3.532 -0.901 0.473
C 0.371 0.001 -1.237
C 1.553 -0.727 -0.660
C -1.827 -0.202 1.105
H 2.985 0.696 -1.390
N -2.083 -0.920 2.213
C 1.385 -1.894 0.085
C 3.932 -0.834 -0.222
H 0.757 1.719 -0.026
H 2.327 -3.422 1.257
C -1.088 2.079 -1.016
H -4.207 0.568 -1.059
N -0.162 -0.175 3.226
H -2.874 2.186 -2.180
H -3.536 1.661 0.148
C -2.330 1.430 -1.610
H 0.643 0.450 -2.195
C -0.122 1.130 -0.302
SMILES: c1ccc(C[C@H]2CCCNc3nnncc32)cc1

30
C12H16N2
C 0.304 -0.661 -2.607
H 0.338 2.186 2.504
N -0.917 -1.531 2.526
C 0.386 -1.622 1.820
H 1.130 -0.469 -4.576
C -0.046 1.245 -4.039
H -0.965 1.082 2.046
H -1.666 1.621 -1.086
C 0.319 -1.070 3.186
H 0.746 -1.636 -2.440
C 0.910 0.712 1.046
H 0.122 1.757 -4.976
H 1.967 0.761 1.314
H -0.031 0.603 4.224
C -0.481 -0.086 -1.607
H 0.749 1.401 0.217
C -0.675 -0.788 -0.292
N 0.494 0.326 3.404
H -0.909 -1.840 -0.470
C 0.522 -0.005 -3.813
H 1.410 -1.106 0.039
C 0.565 -0.717 0.612
C 0.108 1.150 2.258
H 0.699 -1.675 3.999
H -1.283 2.797 -3.222
H -1.186 -2.442 2.877
C -0.834 1.828 -3.054
C -1.049 1.165 -1.849
H 0.800 -2.618 1.718
H -1.527 -0.368 0.243
SMILES: c1ccc(C[C@H]2CCN[C@H]3N[C@@H]23)cc1

30
C12H16N2
C 0.595 -3.321 0.026
H 0.625 -1.721 2.945
C 0.307 3.676 -0.661
H -0.366 -0.027 -2.249
H 0.022 -2.358 -1.853
H -1.621 -0.428 -1.085
H 1.131 4.334 -0.900
C 0.845 -1.781 1.880
C 0.022 -0.761 1.116
H 1.362 -0.285 -0.488
C 0.382 -0.756 -0.369
C -1.840 3.304 0.351
H -2.693 3.670 0.906
H -0.811 5.189 0.378
H 1.911 -1.570 1.739
H -2.627 1.316 0.170
H -1.035 -1.018 1.229
C -0.714 1.482 -0.780
N 1.805 -2.843 -0.673
H 1.190 1.983 -1.635
H 0.167 0.234 1.537
H 0.186 -4.269 -0.300
C -0.638 0.037 -1.193
C 0.501 -2.174 -0.897
H 2.021 -3.455 -1.452
H 1.039 -3.817 1.913
N 0.482 -3.125 1.431
C -1.803 1.977 -0.065
C 0.339 2.350 -1.075
C -0.784 4.158 0.056
SMILES: c1ccc(C[C@H]2CCN[C@@H]3N[C@H]23)cc1